# Computed electron affinities of radicals (gas phase, 298.15 K, ±3 kJ/mol)

radical: anion; electron affinity (kJ/mol)
Cc1ccccc1S(=O)(=O)[N]c1ccccc1: Cc1ccccc1S(=O)(=O)[N-]c1ccccc1; 302.5
Cc1ccccc1S(=O)(=O)[N]c1ccncn1: Cc1ccccc1S(=O)(=O)[N-]c1ccncn1; 382.3
Cc1cccn1P([CH]C(N)=O)CC(F)(F)F: Cc1cccn1P([CH-]C(N)=O)CC(F)(F)F; 267.4
Cc1cccn1P(CC([NH])=O)CC(F)(F)F: Cc1cccn1P(CC([NH-])=O)CC(F)(F)F; 345.3